Conformers (computed, isolated molecules, atoms numbered as in the SMILES, hydrogens last, ±0.1 kcal/mol)

C=CC/C=C/[C@@H]1C[C@@H]1OC(F)(F)F

conformer: shape | energy above the lowest (kcal/mol)
- 1: C1-C2-C3-C4 -116°; C2-C3-C4-C5 -119°; C4-C5-C6-C7 -145°; C7-C8-O9-C10 -164°; C8-O9-C10-F11 61° | 0.00
- 2: C1-C2-C3-C4 117°; C2-C3-C4-C5 -15°; C4-C5-C6-C7 -146°; C7-C8-O9-C10 -165°; C8-O9-C10-F11 59° | 0.18
- 3: C1-C2-C3-C4 116°; C2-C3-C4-C5 118°; C4-C5-C6-C7 -21°; C7-C8-O9-C10 -165°; C8-O9-C10-F11 177° | 0.88
- 4: C1-C2-C3-C4 -117°; C2-C3-C4-C5 12°; C4-C5-C6-C7 -22°; C7-C8-O9-C10 -164°; C8-O9-C10-F11 179° | 1.13
- 5: C1-C2-C3-C4 116°; C2-C3-C4-C5 117°; C4-C5-C6-C7 -30°; C7-C8-O9-C10 82°; C8-O9-C10-F11 174° | 1.17

C=CC/C=C/[C@@H]1C[C@H]1OC(F)(F)F

- 1: C1-C2-C3-C4 -117°; C2-C3-C4-C5 -117°; C4-C5-C6-C7 -19°; C7-C8-O9-C10 153°; C8-O9-C10-F11 -66° | 0.00
- 2: C1-C2-C3-C4 -10°; C2-C3-C4-C5 116°; C4-C5-C6-C7 -19°; C7-C8-O9-C10 154°; C8-O9-C10-F11 -64° | 0.20
- 3: C1-C2-C3-C4 116°; C2-C3-C4-C5 117°; C4-C5-C6-C7 100°; C7-C8-O9-C10 153°; C8-O9-C10-F11 174° | 0.63
- 4: C1-C2-C3-C4 -116°; C2-C3-C4-C5 -117°; C4-C5-C6-C7 101°; C7-C8-O9-C10 153°; C8-O9-C10-F11 56° | 0.72
- 5: C1-C2-C3-C4 116°; C2-C3-C4-C5 -10°; C4-C5-C6-C7 100°; C7-C8-O9-C10 153°; C8-O9-C10-F11 -65° | 0.88

C=CC/C=C\[C@@H]1C[C@@H]1OC(F)(F)F

- 1: C1-C2-C3-C4 11°; C2-C3-C4-C5 -95°; C4-C5-C6-C7 -142°; C7-C8-O9-C10 -166°; C8-O9-C10-F11 179° | 0.00
- 2: C1-C2-C3-C4 -11°; C2-C3-C4-C5 104°; C4-C5-C6-C7 -147°; C7-C8-O9-C10 -165°; C8-O9-C10-F11 178° | 0.36
- 3: C1-C2-C3-C4 -9°; C2-C3-C4-C5 88°; C4-C5-C6-C7 -143°; C7-C8-O9-C10 85°; C8-O9-C10-F11 -64° | 0.37
- 4: C1-C2-C3-C4 -118°; C2-C3-C4-C5 -109°; C4-C5-C6-C7 -149°; C7-C8-O9-C10 -165°; C8-O9-C10-F11 179° | 0.41
- 5: C1-C2-C3-C4 -122°; C2-C3-C4-C5 114°; C4-C5-C6-C7 -146°; C7-C8-O9-C10 -166°; C8-O9-C10-F11 59° | 0.86